## Conformers (calculated, isolated molecules, atoms numbered as in the SMILES, hydrogens last, ±0.1 kcal/mol)

### C(=C/[C@@H]1C[C@H]1c1ccccc1)/Oc1ccccc1

conformer,shape,relative energy (kcal/mol)
1,C1-C2-C3-C4 -166°; C4-C5-C6-C7 34°; C2-C1-O12-C13 -49°; C1-O12-C13-C14 151°,0.00
2,C1-C2-C3-C4 -149°; C4-C5-C6-C7 126°; C2-C1-O12-C13 143°; C1-O12-C13-C14 158°,0.61
3,C1-C2-C3-C4 -156°; C4-C5-C6-C7 117°; C2-C1-O12-C13 151°; C1-O12-C13-C14 157°,0.65
4,C1-C2-C3-C4 -149°; C4-C5-C6-C7 119°; C2-C1-O12-C13 -145°; C1-O12-C13-C14 22°,0.66
5,C1-C2-C3-C4 121°; C4-C5-C6-C7 -27°; C2-C1-O12-C13 -145°; C1-O12-C13-C14 -157°,1.40

### C(=C\[C@@H]1C[C@@H]1c1ccccc1)/Oc1ccccc1

conformer,shape,relative energy (kcal/mol)
1,C1-C2-C3-C4 123°; C4-C5-C6-C7 -1°; C2-C1-O12-C13 149°; C1-O12-C13-C14 -26°,0.00
2,C1-C2-C3-C4 -155°; C4-C5-C6-C7 17°; C2-C1-O12-C13 15°; C1-O12-C13-C14 -123°,0.40
3,C1-C2-C3-C4 -27°; C4-C5-C6-C7 -156°; C2-C1-O12-C13 -17°; C1-O12-C13-C14 124°,0.41
4,C1-C2-C3-C4 -144°; C4-C5-C6-C7 -139°; C2-C1-O12-C13 -143°; C1-O12-C13-C14 24°,0.70

### C(=C/[C@@H]1C[C@@H]1c1cccs1)/[C@@H]1CO1

conformer,shape,relative energy (kcal/mol)
1,C1-C2-C3-C4 -147°; C4-C5-C6-C7 29°; C2-C1-C11-C12 -152°,0.00
2,C1-C2-C3-C4 131°; C4-C5-C6-C7 -23°; C2-C1-C11-C12 -142°,0.88
3,C1-C2-C3-C4 -151°; C4-C5-C6-C7 28°; C2-C1-C11-C12 -60°,1.51
4,C1-C2-C3-C4 -155°; C4-C5-C6-C7 -129°; C2-C1-C11-C12 -54°,2.04

### C(=C/[C@H]1CO1)/[C@@H]1C[C@H]1c1cccs1

conformer,shape,relative energy (kcal/mol)
1,C1-C2-C3-C4 148°; C2-C1-C6-C7 -146°; C7-C8-C9-C10 -16°,0.00
2,C1-C2-C3-C4 155°; C2-C1-C6-C7 128°; C7-C8-C9-C10 -157°,0.46
3,C1-C2-C3-C4 151°; C2-C1-C6-C7 121°; C7-C8-C9-C10 -46°,1.30
4,C1-C2-C3-C4 145°; C2-C1-C6-C7 -50°; C7-C8-C9-C10 -29°,1.73
5,C1-C2-C3-C4 52°; C2-C1-C6-C7 118°; C7-C8-C9-C10 38°,2.83